A relaxed molecule: computed positions (Å); atoms in the order of the SMILES, hydrogens last

CP(C)/C=C/c1cccc([SiH3])c1

atom x y z
C1 0.03 2.76 3.28
P2 -1.35 1.82 2.51
C3 -2.28 3.25 1.82
C4 -0.51 1.26 1.01
C5 -0.52 -0.02 0.63
C6 0.12 -0.59 -0.56
C7 0.66 0.20 -1.58
C8 1.27 -0.39 -2.68
C9 1.34 -1.78 -2.78
C10 0.81 -2.60 -1.78
Si11 0.95 -4.45 -1.90
C12 0.20 -1.98 -0.68
H13 0.51 3.44 2.57
H14 0.78 2.06 3.66
H15 -0.35 3.34 4.12
H16 -1.64 3.89 1.21
H17 -2.70 3.83 2.63
H18 -3.10 2.88 1.20
H19 0.01 2.00 0.41
H20 -1.04 -0.74 1.27
H21 0.60 1.27 -1.52
H22 1.67 0.23 -3.47
H23 1.81 -2.22 -3.65
H24 -0.24 -5.08 -1.29
H25 2.15 -4.94 -1.19
H26 1.05 -4.84 -3.32
H27 -0.23 -2.59 0.10